# Computed conformers (gas phase, atoms numbered as in the SMILES, hydrogens last, ±0.4 kJ/mol)

## COOCC#N

conformer: shape | ΔE (kJ/mol)
1: C1-O2-O3-C4 124°; O2-O3-C4-C5 -68° | 0.0
2: C1-O2-O3-C4 -179°; O2-O3-C4-C5 -179° | 8.3

## OCc1cc(Cl)n[nH]1

1: H9-O1-C2-C3 67°; O1-C2-C3-C4 -145° | 0.0
2: H9-O1-C2-C3 -169°; O1-C2-C3-C4 -163° | 1.6
3: H9-O1-C2-C3 53°; O1-C2-C3-C4 41° | 7.1

## C=C(CO/C=C/CN)Oc1ccccc1

1: C1-C2-C3-O4 113°; C2-C3-O4-C5 177°; C3-O4-C5-C6 1°; C5-C6-C7-N8 -120°; C6-C7-N8-H24 64° | 0.0
2: C1-C2-C3-O4 8°; C2-C3-O4-C5 -179°; C3-O4-C5-C6 -1°; C5-C6-C7-N8 -120°; C6-C7-N8-H24 -177° | 2.8
3: C1-C2-C3-O4 -122°; C2-C3-O4-C5 -175°; C3-O4-C5-C6 -3°; C5-C6-C7-N8 -119°; C6-C7-N8-H24 -179° | 5.2
4: C1-C2-C3-O4 3°; C2-C3-O4-C5 86°; C3-O4-C5-C6 -2°; C5-C6-C7-N8 -122°; C6-C7-N8-H24 -179° | 5.5

## C=C(CO/C=C\CN)Oc1ccccc1

1: C1-C2-C3-O4 125°; C2-C3-O4-C5 -62°; C3-O4-C5-C6 144°; C5-C6-C7-N8 -126°; C6-C7-N8-H24 72° | 0.0
2: C1-C2-C3-O4 -4°; C2-C3-O4-C5 -79°; C3-O4-C5-C6 168°; C5-C6-C7-N8 -126°; C6-C7-N8-H24 -178° | 3.1
3: C1-C2-C3-O4 -127°; C2-C3-O4-C5 -166°; C3-O4-C5-C6 155°; C5-C6-C7-N8 -124°; C6-C7-N8-H24 66° | 9.4
4: C1-C2-C3-O4 -10°; C2-C3-O4-C5 180°; C3-O4-C5-C6 178°; C5-C6-C7-N8 -114°; C6-C7-N8-H24 55° | 11.3
5: C1-C2-C3-O4 -126°; C2-C3-O4-C5 -163°; C3-O4-C5-C6 172°; C5-C6-C7-N8 124°; C6-C7-N8-H24 -65° | 13.1

## C=C[C@H](C[C@@H](C=C)S(C)(=O)=O)[Si](C)(C)C

1: C1-C2-C3-C4 -131°; C2-C3-C4-C5 62°; C3-C4-C5-C6 68°; C4-C5-C6-C7 -119°; C4-C5-S8-C9 176° | 0.0
2: C1-C2-C3-C4 -130°; C2-C3-C4-C5 61°; C3-C4-C5-C6 66°; C4-C5-C6-C7 -136°; C4-C5-S8-C9 -72° | 8.9
3: C1-C2-C3-C4 -138°; C2-C3-C4-C5 74°; C3-C4-C5-C6 -62°; C4-C5-C6-C7 -117°; C4-C5-S8-C9 161° | 11.0
4: C1-C2-C3-C4 23°; C2-C3-C4-C5 69°; C3-C4-C5-C6 71°; C4-C5-C6-C7 16°; C4-C5-S8-C9 69° | 13.2

## C=C[C@@H](C[C@@H](C=C)S(C)(=O)=O)[Si](C)(C)C

1: C1-C2-C3-C4 -17°; C2-C3-C4-C5 -65°; C3-C4-C5-C6 153°; C4-C5-C6-C7 -121°; C4-C5-S8-C9 174° | 0.0
2: C1-C2-C3-C4 -19°; C2-C3-C4-C5 -166°; C3-C4-C5-C6 68°; C4-C5-C6-C7 -125°; C4-C5-S8-C9 178° | 4.4
3: C1-C2-C3-C4 134°; C2-C3-C4-C5 -152°; C3-C4-C5-C6 76°; C4-C5-C6-C7 -121°; C4-C5-S8-C9 178° | 4.8
4: C1-C2-C3-C4 135°; C2-C3-C4-C5 -58°; C3-C4-C5-C6 92°; C4-C5-C6-C7 -124°; C4-C5-S8-C9 176° | 5.7
5: C1-C2-C3-C4 124°; C2-C3-C4-C5 -62°; C3-C4-C5-C6 165°; C4-C5-C6-C7 30°; C4-C5-S8-C9 -168° | 9.1